A relaxed molecule, calculated positions (Å). Atoms in the order of the SMILES, hydrogens last

atom	x (Å)	y (Å)	z (Å)
N1	-1.623	0.198	-3.905
C2	-1.406	1.102	-3.218
C3	-1.105	2.222	-2.318
C4	-1.009	1.775	-0.881
C5	0.075	1.197	-0.364
O6	0.074	0.881	0.984
C7	-0.368	-0.371	1.348
C8	-0.875	-1.300	0.448
C9	-1.288	-2.543	0.924
C10	-1.201	-2.854	2.274
C11	-0.694	-1.909	3.162
C12	-0.275	-0.668	2.705
C13	1.334	0.913	-1.072
C14	2.264	-0.169	-0.578
C15	2.648	1.263	-0.405
H16	-0.177	2.683	-2.654
H17	-1.889	2.967	-2.430
H18	-1.875	1.905	-0.249
H19	-0.948	-1.067	-0.603
H20	-1.679	-3.268	0.224
H21	-1.525	-3.820	2.632
H22	-0.622	-2.138	4.216
H23	0.123	0.077	3.378
H24	1.296	1.040	-2.144
H25	2.770	-0.749	-1.335
H26	1.968	-0.717	0.302
H27	3.423	1.673	-1.034
H28	2.584	1.673	0.591

SMILES: N#CC/C=C(/Oc1ccccc1)C1CC1